Geometry, computed (isolated molecules, Å, at the energy minimum)

31
C11H19N
H 2.2039 1.8550 2.1427
H 1.0010 3.0120 -0.1572
H 0.1613 -1.4870 -2.1108
H 0.4613 2.0805 1.9668
C 1.3423 1.6182 1.5213
H -2.2517 -1.1107 -2.6414
H 1.8843 0.3418 -1.2660
H 0.4763 -2.9616 1.1043
H 2.1027 -0.1451 0.7725
N 0.8075 -2.0425 0.8368
H 1.6738 -1.4351 2.6896
H -1.4525 1.0246 -2.0152
C -1.1919 0.8324 0.1101
C 1.0471 0.9372 -0.9025
H -1.1020 1.9196 0.1590
H -1.1402 -1.4174 0.5891
C -1.9304 -1.0316 -1.6021
H -0.7599 -2.8525 -1.4760
H -0.0770 -1.1085 2.5721
C 1.5486 2.0917 0.0394
C -1.9194 0.4618 -1.2061
C -0.2009 -1.3626 0.0133
C -0.5974 -1.7772 -1.3818
H -2.9524 0.8113 -1.1593
C 0.1712 0.1277 0.0714
H -1.7742 0.5151 0.9781
C 0.8715 -1.1343 2.0193
H 2.6008 2.3024 -0.1456
H 0.5241 1.3398 -1.7670
C 1.1582 0.1426 1.2489
H -2.6858 -1.5473 -1.0040

Structure: C1CC[C@@]23CCC[C@H]2CN[C@@H]3C1

26
C8H15NO2
H 0.2526 0.4536 2.8918
H -1.7020 2.9409 0.8690
H -1.7204 -1.8059 -0.7707
C 0.8406 0.9670 2.1307
H 1.3799 1.7832 2.6126
H 0.1647 2.6282 -0.8339
C -0.0304 -0.6988 -0.2515
H -0.4954 3.3511 2.0986
C 0.0626 -2.8842 -1.4867
H 1.0474 -0.6382 -0.2582
H -1.1764 -3.4499 -3.0166
H 1.5227 1.5550 -0.4765
H 1.8472 -3.2690 -2.0313
C 0.7902 2.2294 -0.0348
N -0.2789 -3.0016 -2.8954
O -2.0472 0.3607 0.3653
H 1.3308 3.0603 0.4194
C -0.8319 0.3905 0.3777
C -0.6372 -1.7541 -0.7970
C -1.0445 2.5317 1.6337
O 1.4522 -2.6998 -1.3658
H -0.3276 -2.0848 -3.3222
H 1.5754 0.2667 1.7361
H -0.2404 -3.8254 -1.0140
C -0.0633 1.5355 1.0322
H -1.6709 2.0578 2.3873

Structure: CC(C)(C)C(=O)/C=C/[C@@H](N)O

27
C12H13BrO
C 0.4144 2.2475 1.3976
H 1.4171 2.2408 -0.4975
C 1.1638 -0.4191 1.5745
H 1.4390 -1.4639 1.6355
H -2.1772 -1.0963 0.7922
C -0.6830 -0.8835 -1.3610
O -1.9164 -0.6524 -1.9358
C -3.0350 -0.8058 0.2068
H -3.8787 -0.3294 -1.6762
H 3.2803 0.1535 -0.7468
C 0.0467 1.4995 2.5131
H 2.2998 -0.0078 -2.8683
C 1.5263 0.3180 0.4493
C 2.2994 -0.3191 -0.6800
Br -0.4712 -2.8240 -0.9040
H -0.5878 -0.3989 -0.3950
C 1.6471 -0.2467 -2.0381
H 0.0381 -0.4828 -3.3642
H 0.1441 -0.4231 3.4621
H 2.4784 -1.3699 -0.4368
H -0.5325 1.9537 3.3043
H 0.1245 3.2861 1.3227
C -3.0014 -0.5903 -1.1050
C 0.4262 0.1660 2.6007
C 1.1486 1.6602 0.3757
C 0.3722 -0.5132 -2.3355
H -3.9828 -0.6990 0.7099

Structure: C=CO[C@@H](Br)/C=C\Cc1ccccc1